**Conformers, calculated (isolated molecules, atoms numbered as in the SMILES, hydrogens last, ±0.4 kJ/mol)**

CN(/C=C/c1cccs1)CCN:

conformer,shape,relative energy (kJ/mol)
1,C1-N2-C3-C4 6°; C3-C4-C5-C6 178°; C1-N2-C10-C11 67°; N2-C10-C11-N12 66°; C10-C11-N12-H25 175°,0.00
2,C1-N2-C3-C4 7°; C3-C4-C5-C6 174°; C1-N2-C10-C11 70°; N2-C10-C11-N12 178°; C10-C11-N12-H25 173°,4.43
3,C1-N2-C3-C4 -7°; C3-C4-C5-C6 -176°; C1-N2-C10-C11 -71°; N2-C10-C11-N12 -179°; C10-C11-N12-H25 -61°,5.45
4,C1-N2-C3-C4 7°; C3-C4-C5-C6 175°; C1-N2-C10-C11 72°; N2-C10-C11-N12 -180°; C10-C11-N12-H25 72°,5.49
5,C1-N2-C3-C4 -158°; C3-C4-C5-C6 -175°; C1-N2-C10-C11 75°; N2-C10-C11-N12 177°; C10-C11-N12-H25 -60°,9.43

O=C(O[C@@]12CCCN[C@@H]1CCc1ncnnc12)N1CCSC1:

conformer,shape,relative energy (kJ/mol)
1,O1-C2-O3-C4 11°; C2-O3-C4-C5 167°; O1-C2-N18-C19 -152°; O3 on C4 axial; C17 on C4 equatorial; C10 on C9 axial,0.00
2,O1-C2-O3-C4 7°; C2-O3-C4-C5 168°; O1-C2-N18-C19 -173°; O3 on C4 axial; C17 on C4 equatorial; C10 on C9 axial,0.99
3,O1-C2-O3-C4 2°; C2-O3-C4-C5 170°; O1-C2-N18-C19 0°; O3 on C4 axial; C17 on C4 equatorial; C10 on C9 axial,1.18
4,O1-C2-O3-C4 -4°; C2-O3-C4-C5 -64°; O1-C2-N18-C19 2°; O3 on C4 equatorial; C17 on C4 axial; C10 on C9 equatorial,5.80

O=C(O[C@@]12CCCN[C@H]1CCc1ncnnc12)N1CCSC1:

conformer,shape,relative energy (kJ/mol)
1,O1-C2-O3-C4 10°; C2-O3-C4-C5 151°; O1-C2-N18-C19 -170°; O3 on C4 axial; C17 on C4 equatorial; C10 on C9 equatorial,0.00
2,O1-C2-O3-C4 8°; C2-O3-C4-C5 151°; O1-C2-N18-C19 -172°; O3 on C4 axial; C17 on C4 equatorial; C10 on C9 equatorial,0.04
3,O1-C2-O3-C4 10°; C2-O3-C4-C5 151°; O1-C2-N18-C19 0°; O3 on C4 axial; C17 on C4 equatorial; C10 on C9 equatorial,0.05
4,O1-C2-O3-C4 8°; C2-O3-C4-C5 156°; O1-C2-N18-C19 -158°; O3 on C4 axial; C17 on C4 equatorial; C10 on C9 equatorial,4.15

CC(C)/C(=C/c1nn[nH]c1[N+](=O)[O-])[C@@H]1CCCCN1:

conformer,shape,relative energy (kJ/mol)
1,C1-C2-C4-C5 14°; C4-C5-C6-N7 -26°; N9-C10-N11-O12 1°; C2-C4-C14-C15 32°; C4 on C14 equatorial,0.00
2,C1-C2-C4-C5 79°; C4-C5-C6-N7 -31°; N9-C10-N11-O12 -179°; C2-C4-C14-C15 48°; C4 on C14 equatorial,2.27
3,C1-C2-C4-C5 119°; C4-C5-C6-N7 26°; N9-C10-N11-O12 180°; C2-C4-C14-C15 -119°; C4 on C14 equatorial; hydrogen bond N19-H···N7 2.13 Å,7.41
4,C1-C2-C4-C5 -16°; C4-C5-C6-N7 4°; N9-C10-N11-O12 1°; C2-C4-C14-C15 101°; C4 on C14 equatorial,7.99
5,C1-C2-C4-C5 129°; C4-C5-C6-N7 19°; N9-C10-N11-O12 180°; C2-C4-C14-C15 90°; C4 on C14 equatorial,9.20

CC(C)/C(=C\c1nn[nH]c1[N+](=O)[O-])[C@@H]1CCCCN1:

conformer,shape,relative energy (kJ/mol)
1,C1-C2-C4-C5 -140°; C4-C5-C6-N7 -22°; N9-C10-N11-O12 0°; C2-C4-C14-C15 52°; C4 on C14 equatorial,0.00
2,C1-C2-C4-C5 48°; C4-C5-C6-N7 32°; N9-C10-N11-O12 179°; C2-C4-C14-C15 -166°; C4 on C14 equatorial,2.47
3,C1-C2-C4-C5 73°; C4-C5-C6-N7 -21°; N9-C10-N11-O12 -179°; C2-C4-C14-C15 -171°; C4 on C14 equatorial,3.66
4,C1-C2-C4-C5 68°; C4-C5-C6-N7 -10°; N9-C10-N11-O12 1°; C2-C4-C14-C15 64°; C4 on C14 equatorial,7.15
5,C1-C2-C4-C5 51°; C4-C5-C6-N7 22°; N9-C10-N11-O12 180°; C2-C4-C14-C15 -59°; C4 on C14 axial,8.11

O=C(COC(F)(F)F)Nc1ncc(/C=C/OC(F)(F)F)nn1:

conformer,shape,relative energy (kJ/mol)
1,O1-C2-C3-O4 -177°; C2-C3-O4-C5 -169°; C3-O4-C5-F6 61°; O1-C2-N9-C10 0°; C2-N9-C10-N11 -7°,0.00
2,O1-C2-C3-O4 -126°; C2-C3-O4-C5 -175°; C3-O4-C5-F6 -59°; O1-C2-N9-C10 -169°; C2-N9-C10-N11 15°,1.29
3,O1-C2-C3-O4 1°; C2-C3-O4-C5 97°; C3-O4-C5-F6 68°; O1-C2-N9-C10 -180°; C2-N9-C10-N11 -3°,1.32
4,O1-C2-C3-O4 -176°; C2-C3-O4-C5 105°; C3-O4-C5-F6 -56°; O1-C2-N9-C10 0°; C2-N9-C10-N11 15°,1.72